Calculated positions (Å) and forces (meV/Å, ±9), distorted molecules. Atoms in the order of the SMILES, hydrogens last

## COC[C@@H]1C[C@H]1CF

Energy above the relaxed shape: 1337 meV

C1: at (2.256, -2.054, 0.221); force (2147, -2420, 1878)
O2: at (1.033, -1.578, -0.150); force (-548, 2252, 796)
C3: at (1.136, -0.157, -0.198); force (602, 1442, -2535)
C4: at (-0.197, 0.454, -0.638); force (1218, 74, 1344)
C5: at (-0.506, 1.901, -0.230); force (-359, -1420, -1197)
C6: at (-1.204, 0.772, 0.405); force (3002, -1221, 5069)
C7: at (-2.564, 0.452, 0.194); force (-3838, -1421, -2723)
F8: at (-3.472, 1.224, 0.912); force (330, 294, 43)
H9: at (2.095, -3.164, 0.272); force (456, 894, 443)
H10: at (2.718, -1.655, 1.268); force (-1360, -745, -2235)
H11: at (3.050, -1.944, -0.538); force (-297, 501, 79)
H12: at (1.896, 0.060, -1.082); force (-1128, -151, 1723)
H13: at (1.547, 0.386, 0.715); force (-551, -1175, -670)
H14: at (-0.541, 0.047, -1.550); force (-423, -28, -897)
H15: at (0.257, 2.392, 0.291); force (738, 769, 659)
H16: at (-1.097, 2.448, -0.923); force (-151, 594, -410)
H17: at (-0.812, 0.476, 1.567); force (-1112, 926, -3231)
H18: at (-2.875, -0.598, 0.398); force (764, 560, 215)
H19: at (-2.847, 0.547, -0.932); force (512, 274, 1647)

## O=C(/C=C(\O)C1CC1)Cc1ccc([N+](=O)[O-])cc1

Energy above the relaxed shape: 8897 meV

O1: at (-1.009, -1.525, -2.351); force (-3616, -2460, -12432)
C2: at (-0.963, -1.389, -1.258); force (6565, 3249, 11842)
C3: at (0.528, -1.013, -0.775); force (-8721, -1039, 6232)
C4: at (1.471, -1.127, -1.571); force (9772, 2844, 609)
O5: at (1.401, -1.170, -2.823); force (1125, -954, -4391)
C6: at (3.082, -0.719, -1.133); force (-4905, -1840, -2250)
C7: at (3.899, 0.024, -2.126); force (7286, -4303, 15321)
C8: at (4.095, -1.534, -1.826); force (-3416, 2865, -3319)
C9: at (-2.038, -1.379, -0.192); force (2668, -3867, -1615)
C10: at (-1.992, -0.337, 0.675); force (-92, 7657, 6490)
C11: at (-2.304, 1.072, 0.229); force (-713, -1608, -726)
C12: at (-2.462, 2.247, 1.006); force (1806, -5108, 685)
C13: at (-2.084, 1.938, 2.380); force (-3146, 9734, -6711)
N14: at (-2.005, 3.071, 3.176); force (-532, 5063, 5269)
O15: at (-1.768, 2.895, 4.477); force (-676, 940, -4708)
O16: at (-2.277, 4.290, 2.680); force (1208, -4855, 1692)
C17: at (-1.782, 0.813, 2.748); force (4108, -9735, 10231)
C18: at (-1.711, -0.398, 2.125); force (-729, -822, -5749)
H19: at (0.522, -0.900, 0.305); force (994, 107, -214)
H20: at (0.524, -1.454, -3.022); force (-1446, -189, -911)
H21: at (3.082, -0.605, -0.108); force (516, 610, 1874)
H22: at (4.547, 0.827, -1.583); force (-706, -1877, -1186)
H23: at (3.556, 0.321, -2.852); force (-6435, 4847, -13443)
H24: at (4.902, -1.662, -1.266); force (3469, -1586, 1641)
H25: at (3.667, -2.106, -2.678); force (1081, -20, 1002)
H26: at (-2.028, -2.316, 0.325); force (293, -765, 296)
H27: at (-2.810, -1.421, -0.804); force (-4405, 129, -2304)
H28: at (-2.543, 1.002, -0.841); force (20, 909, 290)
H29: at (-2.699, 3.197, 0.651); force (-364, 1152, -464)
H30: at (-1.470, 0.703, 4.017); force (-943, 649, -3868)
H31: at (-1.402, -1.369, 2.479); force (-64, 270, 817)